Conformers (calculated, gas phase, atoms numbered as in the SMILES, hydrogens last, ±0.1 kcal/mol)

CC[C@@]1([C@H](O)S(C)(=O)=O)CC[C@H](NS(=O)(=O)c2ccccc2)C1:

conformer: shape | energy above the lowest (kcal/mol)
- 1: C1-C2-C3-C4 -170°; C2-C3-C4-O5 71°; C3-C4-O5-H30 -77°; C3-C4-S6-C7 -164°; C11-C12-N13-S14 163°; hydrogen bond O5-H···O8 2.25 Å | 0.00
- 2: C1-C2-C3-C4 -179°; C2-C3-C4-O5 179°; C3-C4-O5-H30 -173°; C3-C4-S6-C7 49°; C11-C12-N13-S14 81°; hydrogen bond O5-H···O8 2.10 Å; hydrogen bond N13-H···O5 2.03 Å | 1.64
- 3: C1-C2-C3-C4 -57°; C2-C3-C4-O5 -50°; C3-C4-O5-H30 -76°; C3-C4-S6-C7 -162°; C11-C12-N13-S14 83°; hydrogen bond O5-H···O8 2.28 Å | 2.31
- 4: C1-C2-C3-C4 169°; C2-C3-C4-O5 176°; C3-C4-O5-H30 -163°; C3-C4-S6-C7 -91°; C11-C12-N13-S14 161°; hydrogen bond O5-H···O9 2.04 Å | 3.17
- 5: C1-C2-C3-C4 169°; C2-C3-C4-O5 172°; C3-C4-O5-H30 -176°; C3-C4-S6-C7 53°; C11-C12-N13-S14 86°; hydrogen bond O5-H···O9 2.17 Å | 3.25

OB(O)[C@H]1CC[C@@H](Cl)CC1:

- 1: H11-O1-B2-O3 -1°; O1-B2-O3-H12 -179°; O1-B2-C4-C5 28°; B2 on C4 axial; Cl8 on C7 equatorial | 0.00
- 2: H11-O1-B2-O3 -1°; O1-B2-O3-H12 0°; O1-B2-C4-C5 28°; B2 on C4 axial; Cl8 on C7 equatorial | 2.18
- 3: H11-O1-B2-O3 0°; O1-B2-O3-H12 -179°; O1-B2-C4-C5 -81° | 6.48
- 4: H11-O1-B2-O3 -1°; O1-B2-O3-H12 1°; O1-B2-C4-C5 170° | 8.54
- 5: H11-O1-B2-O3 0°; O1-B2-O3-H12 1°; O1-B2-C4-C5 -110° | 8.91

OB(O)[C@H]1CC[C@H](Cl)CC1:

- 1: H11-O1-B2-O3 180°; O1-B2-O3-H12 0°; O1-B2-C4-C5 0°; B2 on C4 equatorial; Cl8 on C7 equatorial | 0.00
- 2: H11-O1-B2-O3 -179°; O1-B2-O3-H12 -2°; O1-B2-C4-C5 -158°; B2 on C4 axial; Cl8 on C7 axial | 0.61
- 3: H11-O1-B2-O3 -1°; O1-B2-O3-H12 0°; O1-B2-C4-C5 49°; B2 on C4 equatorial; Cl8 on C7 equatorial | 2.59
- 4: H11-O1-B2-O3 -1°; O1-B2-O3-H12 0°; O1-B2-C4-C5 168°; B2 on C4 equatorial; Cl8 on C7 equatorial | 2.65
- 5: H11-O1-B2-O3 0°; O1-B2-O3-H12 -1°; O1-B2-C4-C5 -49°; B2 on C4 equatorial; Cl8 on C7 equatorial | 2.80

C[C@@H]1C[C@H](F)C(=O)O1:

- 1: differs in other angles | 0.00
- 2: differs in other angles | 0.51

CC(=O)N/C(C[C@@H]1CCCCc2nsnc21)=N\O:

- 1: C1-C2-N4-C5 172°; C2-N4-C5-C6 16°; N4-C5-C6-C7 62°; C5-C6-C7-C8 -157°; C5-N17-O18-H34 -178° | 0.00
- 2: C1-C2-N4-C5 -175°; C2-N4-C5-C6 12°; N4-C5-C6-C7 66°; C5-C6-C7-C8 -179°; C5-N17-O18-H34 -177° | 0.09
- 3: C1-C2-N4-C5 179°; C2-N4-C5-C6 -1°; N4-C5-C6-C7 101°; C5-C6-C7-C8 -60°; C5-N17-O18-H34 178° | 0.84
- 4: C1-C2-N4-C5 178°; C2-N4-C5-C6 -6°; N4-C5-C6-C7 -166°; C5-C6-C7-C8 -162°; C5-N17-O18-H34 176° | 1.49
- 5: C1-C2-N4-C5 -173°; C2-N4-C5-C6 -2°; N4-C5-C6-C7 122°; C5-C6-C7-C8 67°; C5-N17-O18-H34 -179° | 2.85

NNc1cc2ccccc2c2c1[C@@H](CCO)CCCC2:

- 1: H21-N1-N2-C3 89°; N1-N2-C3-C4 11°; C12-C13-C14-C15 -134°; C13-C14-C15-O16 66°; C14-C15-O16-H34 -176°; hydrogen bond N2-H···O16 2.14 Å | 0.00
- 2: H21-N1-N2-C3 67°; N1-N2-C3-C4 -3°; C12-C13-C14-C15 -55°; C13-C14-C15-O16 -59°; C14-C15-O16-H34 71° | 0.44
- 3: H21-N1-N2-C3 -82°; N1-N2-C3-C4 17°; C12-C13-C14-C15 -170°; C13-C14-C15-O16 178°; C14-C15-O16-H34 -59° | 1.28
- 4: H21-N1-N2-C3 85°; N1-N2-C3-C4 10°; C12-C13-C14-C15 -170°; C13-C14-C15-O16 171°; C14-C15-O16-H34 175° | 2.67
- 5: H21-N1-N2-C3 85°; N1-N2-C3-C4 10°; C12-C13-C14-C15 -170°; C13-C14-C15-O16 170°; C14-C15-O16-H34 63° | 2.79